Bond lengths and angles (calculated, gas phase, atoms numbered as in the SMILES, hydrogens last):

c1ncc(CSc2cnc3ocnc3c2)o1

bond: length (Å)
C1:N2: 1.288
N2:C3: 1.391
C3:C4: 1.353
C4-C5: 1.473
C5-S6: 1.830
S6-C7: 1.767
C7:C8: 1.404
C8:N9: 1.339
N9:C10: 1.311
C10:O11: 1.364
O11:C12: 1.363
C12:N13: 1.287
N13:C14: 1.395
C14:C15: 1.385
C4:O16: 1.369
O16:C1: 1.353
C15:C7: 1.396
C14:C10: 1.394
C1-H17: 1.075
C3-H18: 1.075
C5-H19: 1.089
C5-H20: 1.088
C8-H21: 1.082
C12-H22: 1.076
C15-H23: 1.080

angle: value (degrees)
N2-C1-O16: 115.1
C1-N2-C3: 103.8
N2-C3-C4: 109.4
C3-C4-C5: 133.8
C3-C4-O16: 107.5
C5-C4-O16: 118.6
C4-C5-S6: 113.5
C5-S6-C7: 99.5
S6-C7-C8: 119.4
S6-C7-C15: 120.3
C8-C7-C15: 120.3
C7-C8-N9: 124.5
C8-N9-C10: 112.9
N9-C10-O11: 123.7

CN(C)C[C@@H](Br)N=O

bond: length (Å)
C1-N2: 1.453
N2-C3: 1.453
N2-C4: 1.452
C4-C5: 1.512
C5-Br6: 1.932
C5-N7: 1.497
N7=O8: 1.203
C1-H9: 1.088
C1-H10: 1.101
C1-H11: 1.088
C3-H12: 1.100
C3-H13: 1.088
C3-H14: 1.088
C4-H15: 1.099
C4-H16: 1.090
C5-H17: 1.087

angle: value (degrees)
C1-N2-C3: 110.2
C1-N2-C4: 111.5
C3-N2-C4: 110.8
N2-C4-C5: 109.6
C4-C5-Br6: 110.5
C4-C5-N7: 108.4
Br6-C5-N7: 104.7
C5-N7-O8: 112.5